**Computed geometry and vibrations (isolated molecules, Å, at the energy minimum)**

C=C[C@@H](CN)S/C=C\SC, C7H13NS2:

23
C=C[C@@H](CN)S/C=C\SC C7H13NS2
C -3.1787 0.6156 -0.4529
C -2.7595 -0.3471 0.3697
C -1.5443 -1.1980 0.1680
C -0.8967 -1.0914 -1.2143
N 0.2601 -1.9379 -1.4432
S -0.3355 -0.8621 1.5048
C 0.0641 0.7988 1.1304
C 1.3325 1.2153 1.0139
S 2.7225 0.1705 1.1496
C 3.9621 1.2557 0.4153
H -2.6696 0.8494 -1.3767
H -4.0609 1.1928 -0.2164
H -3.3056 -0.5343 1.2870
H -1.8065 -2.2431 0.3584
H -1.6560 -1.3302 -1.9614
H -0.5937 -0.0576 -1.3849
H 0.9782 -1.7270 -0.7594
H 0.0169 -2.9122 -1.3180
H -0.7526 1.5047 1.0488
H 1.5418 2.2672 0.8590
H 3.7325 1.4572 -0.6275
H 4.0382 2.1850 0.9742
H 4.9107 0.7286 0.4760

Frequencies (harmonic, cm-1): 19, 42, 52, 89, 122, 151, 157, 179, 212, 234, 270, 293, 349, 421, 473, 541, 558, 599, 692, 704, 731, 752, 844, 875, 923, 927, 939, 976, 978, 993, 1001, 1026, 1101, 1144, 1176, 1182, 1258, 1312, 1326, 1333, 1360, 1389, 1405, 1457, 1479, 1491, 1495, 1593, 1671, 1682, 3033, 3043, 3052, 3092, 3144, 3152, 3152, 3156, 3163, 3176, 3244, 3483, 3571
Zero-point energy: 5.173 eV
Entropy at 298.15 K (vibrations below 60 cm^-1 counted as 60): 477.5 J/(mol K)
Rotational constants (GHz): 1.658, 0.525, 0.485

C=C[C@@H](CN)S/C=C/c1ccc(Cl)cc1, C12H14ClNS:

29
C=C[C@@H](CN)S/C=C/c1ccc(Cl)cc1 C12H14ClNS
C 2.3209 -2.1101 1.2284
C 2.3459 -0.9274 1.8434
C 1.1621 -0.3081 2.5048
C 1.4544 0.0616 3.9665
N 0.3333 0.5584 4.7436
S 0.6916 1.2323 1.6413
C 0.1668 0.5860 0.1093
C -0.7617 1.1902 -0.6464
C -1.1772 0.7650 -1.9842
C -2.2913 1.3747 -2.5681
C -2.7507 0.9977 -3.8237
C -2.0844 -0.0055 -4.5108
Cl -2.6430 -0.4887 -6.0760
C -0.9666 -0.6247 -3.9620
C -0.5176 -0.2346 -2.7102
H 1.4121 -2.6963 1.1799
H 3.2058 -2.5227 0.7662
H 3.2626 -0.3482 1.8755
H 0.3070 -0.9866 2.4668
H 1.8464 -0.8297 4.4573
H 2.2504 0.8089 3.9854
H -0.3956 -0.1410 4.7953
H -0.0754 1.3703 4.2991
H 0.6878 -0.3055 -0.2203
H -1.2680 2.0630 -0.2490
H -2.8104 2.1547 -2.0269
H -3.6140 1.4726 -4.2652
H -0.4546 -1.3962 -4.5179
H 0.3633 -0.7101 -2.3021

Frequencies (harmonic, cm-1): 16, 27, 35, 66, 92, 110, 121, 146, 176, 200, 241, 254, 281, 309, 326, 358, 409, 414, 441, 456, 487, 513, 641, 644, 686, 716, 720, 807, 834, 837, 858, 862, 880, 913, 939, 958, 965, 976, 980, 1018, 1032, 1053, 1106, 1121, 1123, 1154, 1165, 1198, 1223, 1259, 1266, 1299, 1308, 1318, 1320, 1343, 1387, 1399, 1433, 1460, 1494, 1530, 1608, 1642, 1652, 1672, 1683, 3040, 3052, 3092, 3141, 3152, 3156, 3159, 3181, 3190, 3212, 3213, 3238, 3503, 3587
Zero-point energy: 6.315 eV
Entropy at 298.15 K (vibrations below 60 cm^-1 counted as 60): 538.9 J/(mol K)
Rotational constants (GHz): 1.316, 0.150, 0.138